**Bond lengths and angles, calculated (gas phase, atoms numbered as in the SMILES, hydrogens last)**

**CC(=O)C[C@H]1C[C@@H]1/C=C\OC(F)(F)F**

| bond | length (Å) |
| --- | --- |
| C1-C2 | 1.507 |
| C2=O3 | 1.210 |
| C2-C4 | 1.517 |
| C4-C5 | 1.499 |
| C5-C6 | 1.496 |
| C6-C7 | 1.514 |
| C7-C8 | 1.468 |
| C8=C9 | 1.327 |
| C9-O10 | 1.394 |
| O10-C11 | 1.343 |
| C11-F12 | 1.333 |
| C11-F13 | 1.319 |
| C11-F14 | 1.337 |
| C7-C5 | 1.507 |
| C1-H15 | 1.091 |
| C1-H16 | 1.085 |
| C1-H17 | 1.090 |
| C4-H18 | 1.095 |
| C4-H19 | 1.094 |
| C5-H20 | 1.081 |
| C6-H21 | 1.080 |
| C6-H22 | 1.080 |
| C7-H23 | 1.081 |
| C8-H24 | 1.082 |
| C9-H25 | 1.078 |

| angle | value (degrees) |
| --- | --- |
| C1-C2-O3 | 122.1 |
| C1-C2-C4 | 116.2 |
| O3-C2-C4 | 121.7 |
| C2-C4-C5 | 113.1 |
| C4-C5-C6 | 119.9 |
| C4-C5-C7 | 118.6 |
| C6-C5-C7 | 60.6 |
| C5-C6-C7 | 60.1 |
| C6-C7-C8 | 119.3 |
| C6-C7-C5 | 59.4 |
| C8-C7-C5 | 119.0 |
| C7-C8-C9 | 125.3 |
| C8-C9-O10 | 119.6 |
| C9-O10-C11 | 115.6 |

**CC(=O)C[C@H]1C[C@H]1/C=C/Oc1ccccc1**

| bond | length (Å) |
| --- | --- |
| C1-C2 | 1.506 |
| C2=O3 | 1.212 |
| C2-C4 | 1.517 |
| C4-C5 | 1.501 |
| C5-C6 | 1.500 |
| C6-C7 | 1.505 |
| C7-C8 | 1.482 |
| C8=C9 | 1.330 |
| C9-O10 | 1.370 |
| O10-C11 | 1.372 |
| C11:C12 | 1.391 |
| C12:C13 | 1.394 |
| C13:C14 | 1.388 |
| C14:C15 | 1.393 |
| C15:C16 | 1.386 |
| C7-C5 | 1.514 |
| C16:C11 | 1.392 |
| C1-H17 | 1.086 |
| C1-H18 | 1.090 |
| C1-H19 | 1.092 |
| C4-H20 | 1.092 |
| C4-H21 | 1.095 |
| C5-H22 | 1.080 |
| C6-H23 | 1.082 |
| C6-H24 | 1.079 |
| C7-H25 | 1.081 |
| C8-H26 | 1.084 |
| C9-H27 | 1.084 |
| C12-H28 | 1.081 |
| C13-H29 | 1.081 |
| C14-H30 | 1.080 |
| C15-H31 | 1.081 |
| C16-H32 | 1.080 |

| angle | value (degrees) |
| --- | --- |
| C1-C2-O3 | 121.8 |
| C1-C2-C4 | 116.2 |
| O3-C2-C4 | 122.0 |
| C2-C4-C5 | 113.0 |
| C4-C5-C6 | 120.3 |
| C4-C5-C7 | 118.1 |
| C6-C5-C7 | 59.9 |
| C5-C6-C7 | 60.5 |
| C6-C7-C8 | 120.0 |
| C6-C7-C5 | 59.6 |
| C8-C7-C5 | 119.0 |
| C7-C8-C9 | 121.7 |
| C8-C9-O10 | 121.3 |
| C9-O10-C11 | 116.8 |

**CC(=O)C[C@H]1C[C@H]1/C=C/[N+](=O)[O-]**

| bond | length (Å) |
| --- | --- |
| C1-C2 | 1.505 |
| C2=O3 | 1.210 |
| C2-C4 | 1.519 |
| C4-C5 | 1.502 |
| C5-C6 | 1.492 |
| C6-C7 | 1.516 |
| C7-C8 | 1.461 |
| C8=C9 | 1.331 |
| C9-N10 | 1.451 |
| N10=O11 | 1.224 |
| N10-O12 | 1.225 |
| C7-C5 | 1.518 |
| C1-H13 | 1.090 |
| C1-H14 | 1.091 |
| C1-H15 | 1.085 |
| C4-H16 | 1.092 |
| C4-H17 | 1.095 |
| C5-H18 | 1.080 |
| C6-H19 | 1.081 |
| C6-H20 | 1.079 |
| C7-H21 | 1.080 |
| C8-H22 | 1.083 |
| C9-H23 | 1.076 |

| angle | value (degrees) |
| --- | --- |
| C1-C2-O3 | 122.4 |
| C1-C2-C4 | 116.2 |
| O3-C2-C4 | 121.4 |
| C2-C4-C5 | 112.8 |
| C4-C5-C6 | 120.9 |
| C4-C5-C7 | 120.3 |
| C6-C5-C7 | 60.5 |
| C5-C6-C7 | 60.6 |
| C6-C7-C8 | 119.1 |
| C6-C7-C5 | 58.9 |
| C8-C7-C5 | 119.4 |
| C7-C8-C9 | 123.7 |
| C8-C9-N10 | 120.2 |
| C9-N10-O11 | 119.3 |

**CC(=O)C[C@H]1C[C@H]1/C=C\[N+](=O)[O-]**

| bond | length (Å) |
| --- | --- |
| C1-C2 | 1.505 |
| C2=O3 | 1.211 |
| C2-C4 | 1.520 |
| C4-C5 | 1.510 |
| C5-C6 | 1.492 |
| C6-C7 | 1.511 |
| C7-C8 | 1.465 |
| C8=C9 | 1.335 |
| C9-N10 | 1.449 |
| N10=O11 | 1.224 |
| N10-O12 | 1.227 |
| C7-C5 | 1.524 |
| C1-H13 | 1.092 |
| C1-H14 | 1.085 |
| C1-H15 | 1.091 |
| C4-H16 | 1.094 |
| C4-H17 | 1.089 |
| C5-H18 | 1.081 |
| C6-H19 | 1.079 |
| C6-H20 | 1.081 |
| C7-H21 | 1.076 |
| C8-H22 | 1.084 |
| C9-H23 | 1.076 |

| angle | value (degrees) |
| --- | --- |
| C1-C2-O3 | 122.1 |
| C1-C2-C4 | 117.5 |
| O3-C2-C4 | 120.4 |
| C2-C4-C5 | 114.3 |
| C4-C5-C6 | 120.5 |
| C4-C5-C7 | 120.2 |
| C6-C5-C7 | 60.1 |
| C5-C6-C7 | 61.0 |
| C6-C7-C8 | 118.7 |
| C6-C7-C5 | 58.9 |
| C8-C7-C5 | 118.3 |
| C7-C8-C9 | 129.5 |
| C8-C9-N10 | 124.4 |
| C9-N10-O11 | 115.9 |

**CC(=O)C[C@H]1C[C@@H]1/C=C/[N+](=O)[O-]**

| bond | length (Å) |
| --- | --- |
| C1-C2 | 1.507 |
| C2=O3 | 1.211 |
| C2-C4 | 1.514 |
| C4-C5 | 1.508 |
| C5-C6 | 1.493 |
| C6-C7 | 1.517 |
| C7-C8 | 1.461 |
| C8=C9 | 1.331 |
| C9-N10 | 1.451 |
| N10=O11 | 1.223 |
| N10-O12 | 1.226 |
| C7-C5 | 1.515 |
| C1-H13 | 1.085 |
| C1-H14 | 1.089 |
| C1-H15 | 1.091 |
| C4-H16 | 1.095 |
| C4-H17 | 1.094 |
| C5-H18 | 1.083 |
| C6-H19 | 1.080 |
| C6-H20 | 1.078 |
| C7-H21 | 1.079 |
| C8-H22 | 1.084 |
| C9-H23 | 1.077 |

| angle | value (degrees) |
| --- | --- |
| C1-C2-O3 | 121.5 |
| C1-C2-C4 | 115.2 |
| O3-C2-C4 | 123.3 |
| C2-C4-C5 | 118.6 |
| C4-C5-C6 | 124.3 |
| C4-C5-C7 | 123.3 |
| C6-C5-C7 | 60.6 |
| C5-C6-C7 | 60.4 |
| C6-C7-C8 | 118.5 |
| C6-C7-C5 | 59.0 |
| C8-C7-C5 | 117.6 |
| C7-C8-C9 | 123.7 |
| C8-C9-N10 | 120.5 |
| C9-N10-O11 | 119.4 |

**CC(=O)C[C@H]1C[C@@H]1/C=C\[N+](=O)[O-]**

| bond | length (Å) |
| --- | --- |
| C1-C2 | 1.505 |
| C2=O3 | 1.210 |
| C2-C4 | 1.518 |
| C4-C5 | 1.499 |
| C5-C6 | 1.488 |
| C6-C7 | 1.520 |
| C7-C8 | 1.459 |
| C8=C9 | 1.336 |
| C9-N10 | 1.448 |
| N10=O11 | 1.226 |
| N10-O12 | 1.225 |
| C7-C5 | 1.515 |
| C1-H13 | 1.091 |
| C1-H14 | 1.090 |
| C1-H15 | 1.085 |
| C4-H16 | 1.093 |
| C4-H17 | 1.095 |
| C5-H18 | 1.081 |
| C6-H19 | 1.080 |
| C6-H20 | 1.080 |
| C7-H21 | 1.076 |
| C8-H22 | 1.086 |
| C9-H23 | 1.076 |

| angle | value (degrees) |
| --- | --- |
| C1-C2-O3 | 122.3 |
| C1-C2-C4 | 116.2 |
| O3-C2-C4 | 121.5 |
| C2-C4-C5 | 112.7 |
| C4-C5-C6 | 120.5 |
| C4-C5-C7 | 117.7 |
| C6-C5-C7 | 60.8 |
| C5-C6-C7 | 60.5 |
| C6-C7-C8 | 117.7 |
| C6-C7-C5 | 58.7 |
| C8-C7-C5 | 117.2 |
| C7-C8-C9 | 131.1 |
| C8-C9-N10 | 125.3 |
| C9-N10-O11 | 115.5 |